# Isomers of C6H7FN2, calculated (isolated molecules, 298.15 K, ±1.7 kJ/mol)

isomer: ΔH relative to the lowest isomer listed (kJ/mol)
NCc1ccc(F)nc1: 0.0
CNc1cccnc1F: 5.8
CCc1cnc(F)cn1: 6.4
Fc1c[nH]c(C2CC2)n1: 79.2
Fc1nc(C2CC2)c[nH]1: 87.5
NNc1ccccc1F: 90.1